Calculated binding of pairs of molecules (gas phase, best geometry found, against the relaxed molecules far apart, ±0.1 kcal/mol):

pair,energy gained on contact (kcal/mol)
CC(C)CC=S with C,1.5
C#C[SiH2]C with CF,2.6
CC(=O)C1CC1 with c1ccoc1,3.9
C=NCCOC with CC(C)=O,5.8
FC1=NOCC1 with CN,5.9
C[N+](C)(C)C with c1ccc2ccccc2c1,13.7

21
CC(C)CC=S and C, energy gained on contact 1.5 kcal/mol
C -0.9220 1.1110 -0.4455
C -0.3286 0.5154 0.8244
C -0.6123 1.4122 2.0222
C -0.8834 -0.8938 1.0873
C -0.4510 -1.8686 0.0451
S -1.4153 -2.6662 -0.9766
H -0.5214 2.1084 -0.6251
H -2.0063 1.1952 -0.3506
H -0.7119 0.4971 -1.3201
H 0.7559 0.4332 0.6999
H -0.1635 1.0166 2.9331
H -1.6880 1.4973 2.1850
H -0.2198 2.4152 1.8567
H -1.9725 -0.8645 1.1398
H -0.5014 -1.2422 2.0524
H 0.6272 -2.0156 -0.0228
C 2.2021 -0.5306 -2.2209
H 1.4341 -1.2819 -2.3852
H 2.9016 -0.5397 -3.0515
H 1.7401 0.4501 -2.1478
H 2.7364 -0.7486 -1.2997

15
C#C[SiH2]C and CF, energy gained on contact 2.6 kcal/mol
C 1.2968 -2.0976 0.5497
C 0.5339 -1.2229 0.9018
Si -0.6403 0.0774 1.4372
C -2.2022 -0.0079 0.4390
H 1.9626 -2.8684 0.2450
H 0.0305 1.3822 1.2948
H -0.9170 -0.1493 2.8689
H -1.9785 0.1367 -0.6160
H -2.6856 -0.9759 0.5651
H -2.9006 0.7666 0.7555
C 1.5702 0.9915 -1.6924
F 0.1870 1.0215 -1.6039
H 1.9081 1.9333 -2.1165
H 1.9780 0.8511 -0.6954
H 1.8570 0.1618 -2.3328

23
CC(=O)C1CC1 and c1ccoc1, energy gained on contact 3.9 kcal/mol
C -0.7345 -0.0774 -1.7949
C 0.4291 -0.7875 -1.1619
O 1.5797 -0.5707 -1.4882
C 0.1002 -1.7849 -0.1093
C 0.9633 -3.0289 -0.0600
C 1.1201 -1.9862 0.9872
H -1.3121 0.4339 -1.0228
H -1.3934 -0.8078 -2.2666
H -0.3832 0.6395 -2.5302
H -0.9429 -1.8892 0.1500
H 1.7321 -3.0858 -0.8151
H 0.4739 -3.9543 0.1998
H 0.7401 -2.1870 1.9768
H 1.9940 -1.3556 0.9238
C -0.0768 1.6211 1.4597
C -1.3545 2.2560 1.3251
C -1.2781 3.0140 0.2039
O -0.0514 2.9000 -0.3689
C 0.6662 2.0480 0.4099
H 0.2412 0.9387 2.2273
H -2.2060 2.1650 1.9752
H -1.9694 3.6682 -0.2933
H 1.6624 1.8308 0.0723